Reaction energies (calculated, gas phase, 298.15 K, from a machine-learned potential, ±0.9 kcal/mol):

reaction: type | ΔH (kcal/mol) | ΔG (kcal/mol) | log10 K
CC(=O)OCC(=O)C=Cc1ccc(C)cc1 + O ⇌ CC(=O)O + Cc1ccc(C=CC(=O)CO)cc1: hydrolysis of the C(=O)-O bond | 0.2 | -1.7 | 1.2
CC(=O)OCC(=O)C=Cc1ccc(C)cc1 + NO ⇌ CC(=O)OCC(C=Cc1ccc(C)cc1)=NO + O: oxime formation | -11.4 | -10.0 | 7.3
C=CC1C(=O)NC(=O)C1c1ccc(Cl)cc1 + C=CC=C ⇌ O=C1NC(=O)C(C2CC=CCC2)C1c1ccc(Cl)cc1: Diels-Alder reaction with 1,3-butadiene | -41.4 | -26.0 | 19.1
C=CC1C(=O)NC(=O)C1c1ccc(Cl)cc1 + O[N+](=O)[O-] ⇌ C=CC1C(=O)NC(=O)C1c1ccc(Cl)c([N+](=O)[O-])c1 + O: nitration of the aromatic ring with nitric acid | -23.4 | -21.3 | 15.6
N#Cc1scc2c1C(C(F)(F)F)CCC2 + C ⇌ C#N + Cc1scc2c1C(C(F)(F)F)CCC2: exchange of groups with methane | 7.2 | 6.7 | -4.9
N#Cc1scc2c1C(C(F)(F)F)CCC2 + C ⇌ CC1CCCc2csc(C#N)c21 + FC(F)F: exchange of groups with methane | 5.8 | 3.8 | -2.8